Calculated reaction enthalpies from bond strengths (gas phase, 298.15 K, bond dissociation enthalpies in kJ/mol, from a machine-learned potential, ±2 kJ/mol)

Fc1ccc(C2CC=CCC2)cc1 + Cl (hydrogen chloride) -> Fc1ccc(C2CCC=CC2Cl)cc1 + [H][H] (hydrogen); broken C-H in Fc1ccc(C2CC=CCC2)cc1 351.4, Cl-H in Cl (hydrogen chloride) 431.1; formed C-Cl in Fc1ccc(C2CCC=CC2Cl)cc1 290.5, H-H in [H][H] (hydrogen) 435.4; ΔH 782.5 - 725.9 = 56.6 kJ/mol